# Isomers, computed (gas phase, 298.15 K)

## C5H10BNO5 (±0.2 kcal/mol)

| isomer | enthalpy above the lowest of these (kcal/mol) |
| --- | --- |
| CO/C(CB(O)O)=N/CC(=O)O | 0.0 |
| CO/C(CB(O)O)=N\CC(=O)O | 2.8 |

## C10H22N2O2 (±0.6 kcal/mol)

| isomer | enthalpy above the lowest of these (kcal/mol) |
| --- | --- |
| CCCO[C@H]1CCN(C[C@@H](O)NC)C1 | 0.0 |
| CC(C)(C)[C@H](CO)[C@H]1C[C@@H](NN)CO1 | 10.8 |

## C7H9NO4 (±0.2 kcal/mol)

| isomer | enthalpy above the lowest of these (kcal/mol) |
| --- | --- |
| COC(=O)[C@H]1C(=O)NC(=O)[C@@H]1C | 0.0 |
| COC(=O)[C@H]1C(=O)NC(=O)[C@H]1C | 1.4 |

## C13H13NO (±0.2 kcal/mol)

| isomer | enthalpy above the lowest of these (kcal/mol) |
| --- | --- |
| C#CC/C=C/C(=O)Cc1ccc(N)cc1 | 0.0 |
| C#CC/C=C\C(=O)Cc1ccc(N)cc1 | 1.9 |

## C8H14F2O2 (±0.5 kcal/mol)

| isomer | enthalpy above the lowest of these (kcal/mol) |
| --- | --- |
| CC(C)(C)C[C@H](C(=O)O)C(F)F | 0.0 |
| CC(C)(C)COC(=O)CC(F)F | 6.4 |
| CCC[C@H](C)OC(=O)CC(F)F | 7.1 |
| CCOC(F)(F)[C@H]1CCO[C@@H]1C | 18.8 |
| CCO[C@H]1C[C@@H](O)C[C@H]1C(F)F | 25.2 |
| OCC[C@H]1COC[C@@H](C(F)F)C1 | 28.6 |
| CC(C)(C)[C@H]1CO[C@@H](C(F)F)O1 | 29.2 |
| FC(F)COCOCC1CCC1 | 56.6 |

## C9H15FOS (±0.2 kcal/mol)

| isomer | enthalpy above the lowest of these (kcal/mol) |
| --- | --- |
| CO[C@]1(F)CCC[C@@H]2CCS[C@@H]21 | 0.0 |
| CO[C@]1(F)CCC[C@H]2CCS[C@H]21 | 1.1 |
| CO[C@]1(F)CCC[C@@H]2CCS[C@H]21 | 2.5 |
| CO[C@]1(F)CCC[C@H]2CCS[C@@H]21 | 2.9 |

## C9H13NO4 (±0.2 kcal/mol)

| isomer | enthalpy above the lowest of these (kcal/mol) |
| --- | --- |
| CC(=O)O[C@H]1C[C@@H](C(N)=O)CCC1=O | 0.0 |
| CC(=O)O[C@H]1C[C@H](C(N)=O)CCC1=O | 1.9 |

## C13H15N3O4S3 (±1 kcal/mol)

| isomer | enthalpy above the lowest of these (kcal/mol) |
| --- | --- |
| COC(=O)N([C@H]1CCCCS1)S(=O)(=O)c1nc2ncccc2s1 | 0.0 |
| O=S(=O)(N[C@H]1CC[C@@H](S(=O)(=O)c2cccnc2)C1)c1cnsc1 | 14.0 |